Conformers of C#C[C@H]1CCC(=O)[C@H](O)C1 (computed, gas phase, atoms numbered as in the SMILES, hydrogens last, from a machine-learned potential, ±0.4 kJ/mol):

| conformer | shape | ΔE (kJ/mol) |
| --- | --- | --- |
| 1 | C6-C8-O9-H18 4°; hydrogen bond O9-H···O7 2.03 Å | 0.00 |
| 2 | C6-C8-O9-H18 70° | 18.05 |
| 3 | C6-C8-O9-H18 12°; hydrogen bond O9-H···O7 2.05 Å | 19.87 |
| 4 | C6-C8-O9-H18 -81° | 30.10 |